Electron affinities of radicals (computed, isolated molecules, 298.15 K, from a machine-learned potential, ±2 kJ/mol)

radical: anion; electron affinity (kJ/mol)
[CH2]C(=O)Nc1cc(-c2ccc(C)cc2)on1: [CH2-]C(=O)Nc1cc(-c2ccc(C)cc2)on1; 206.8
COC(=O)NC[S]: COC(=O)NC[S-]; 240.9
COC(=O)[N]CS: COC(=O)[N-]CS; 289.7
CC(=O)[N]c1cc(-c2ccc(C)cc2)on1: CC(=O)[N-]c1cc(-c2ccc(C)cc2)on1; 302.5